Vibrations, computed (isolated molecules, harmonic)

CC(C)[C@H](N)C(=O)NCc1ccco1, C10H16N2O2:

Frequencies (harmonic, cm-1): 29, 36, 48, 67, 93, 158, 201, 220, 233, 254, 265, 279, 291, 347, 351, 430, 437, 470, 547, 611, 637, 651, 673, 744, 754, 770, 819, 829, 855, 882, 900, 916, 933, 942, 964, 981, 1011, 1037, 1080, 1098, 1108, 1127, 1136, 1180, 1207, 1220, 1238, 1250, 1282, 1321, 1327, 1341, 1374, 1385, 1403, 1410, 1427, 1429, 1466, 1495, 1499, 1510, 1519, 1545, 1550, 1645, 1656, 1738, 2997, 3022, 3031, 3038, 3081, 3105, 3110, 3119, 3131, 3145, 3260, 3271, 3291, 3503, 3588, 3592
Zero-point energy: 675 kJ/mol
Entropy at 298.15 K (vibrations below 60 cm^-1 counted as 60): 499.7 J/(mol K)
Rotational constants (GHz): 1.080, 0.473, 0.434

CC(C)CNC(=O)[C@H](N)B(O)O, C6H15BN2O3:

Frequencies (harmonic, cm-1): 26, 48, 54, 60, 93, 144, 216, 229, 246, 247, 268, 293, 308, 361, 379, 412, 418, 496, 509, 540, 583, 603, 638, 769, 816, 836, 854, 878, 933, 949, 969, 980, 991, 1029, 1065, 1106, 1132, 1162, 1175, 1193, 1206, 1235, 1279, 1308, 1343, 1360, 1383, 1401, 1406, 1412, 1425, 1466, 1478, 1496, 1501, 1511, 1519, 1582, 1643, 1736, 3015, 3024, 3026, 3040, 3051, 3096, 3100, 3106, 3114, 3116, 3462, 3584, 3621, 3624, 3854
Zero-point energy: 607 kJ/mol
Entropy at 298.15 K (vibrations below 60 cm^-1 counted as 60): 494.3 J/(mol K)
Rotational constants (GHz): 1.745, 0.445, 0.394

CC(C)CNC(=O)[C@H](N)C(F)(F)F, C7H13F3N2O:

Frequencies (harmonic, cm-1): 26, 42, 56, 60, 80, 158, 213, 223, 241, 256, 269, 296, 303, 327, 374, 380, 416, 495, 513, 532, 587, 599, 638, 694, 790, 835, 844, 859, 932, 935, 962, 968, 989, 1091, 1140, 1153, 1163, 1191, 1206, 1209, 1238, 1260, 1294, 1310, 1344, 1368, 1383, 1402, 1412, 1415, 1426, 1478, 1496, 1502, 1511, 1519, 1562, 1671, 1757, 3024, 3027, 3041, 3053, 3082, 3097, 3102, 3110, 3113, 3117, 3508, 3600, 3621
Zero-point energy: 556 kJ/mol
Entropy at 298.15 K (vibrations below 60 cm^-1 counted as 60): 499.5 J/(mol K)
Rotational constants (GHz): 1.830, 0.352, 0.329

CC(C)CNC(=O)[C@H](N)C(N)=O, C7H15N3O2:

Frequencies (harmonic, cm-1): 29, 42, 59, 73, 85, 203, 224, 241, 253, 273, 285, 315, 342, 376, 415, 420, 451, 489, 532, 579, 635, 663, 707, 723, 779, 838, 861, 889, 933, 940, 968, 972, 992, 1118, 1136, 1153, 1163, 1193, 1200, 1206, 1268, 1294, 1314, 1342, 1348, 1382, 1402, 1405, 1412, 1426, 1479, 1496, 1502, 1512, 1519, 1574, 1619, 1653, 1719, 1770, 3025, 3028, 3039, 3046, 3051, 3098, 3102, 3109, 3114, 3117, 3475, 3514, 3568, 3601, 3695
Zero-point energy: 615 kJ/mol
Entropy at 298.15 K (vibrations below 60 cm^-1 counted as 60): 483.7 J/(mol K)
Rotational constants (GHz): 1.580, 0.474, 0.460